Electron affinities of radicals, calculated (isolated molecules, 298.15 K, from a machine-learned potential, ±0.02 eV):

| radical | anion | electron affinity (eV) |
| --- | --- | --- |
| [NH]C(=O)c1c[nH]c(O)n1 | [NH-]C(=O)c1c[nH]c(O)n1 | 2.726 |
| NC(=O)C1=C[N]C(O)=N1 | NC(=O)c1c[n-]c(O)n1 | 2.881 |
| NC(=O)c1c[nH]c([O])n1 | NC(=O)c1c[nH]c([O-])n1 | 2.534 |
| C[N+]([O-])=C[S] | C[N+]([O-])=C[S-] | 2.254 |
| O=CC#C[N]c1cc2ncoc2c(F)c1C(F)(F)F | O=CC#C[N-]c1cc2ncoc2c(F)c1C(F)(F)F | 3.407 |
| [C]#CC(N)CC(C)=O | [C-]#CC(N)CC(C)=O | 3.241 |
| C#CC([NH])CC(C)=O | C#CC([NH-])CC(C)=O | 1.521 |
| C#CC(N)[CH]C(C)=O | C#CC(N)[CH-]C(C)=O | 2.221 |
| C#CC(N)CC([CH2])=O | C#CC(N)CC([CH2-])=O | 2.117 |
| COC(=O)c1ccc([NH])cc1 | COC(=O)c1ccc([NH-])cc1 | 2.282 |
| N#C[CH]NC(=O)CCc1ccccc1 | N#C[CH-]NC(=O)CCc1ccccc1 | 1.718 |
| N#CC[N]C(=O)CCc1ccccc1 | N#CC[N-]C(=O)CCc1ccccc1 | 3.468 |
| N#CCNC(=O)[CH]Cc1ccccc1 | N#CCNC(=O)[CH-]Cc1ccccc1 | 2.139 |